Computed enthalpies of homolysis (gas phase, 298.15 K, from a machine-learned potential, ±0.6 kcal/mol)

CS(=O)(=O)c1c[nH]c2cc(C=O)ccc12

{"bond": "C-S", "radicals_formed": "[CH3] (methyl radical) + O=Cc1ccc2c([S](=O)=O)c[nH]c2c1", "enthalpy_of_homolysis_kcal_per_mol": 72.6}
{"bond": "C-H", "radicals_formed": "CS(=O)(=O)c1c[nH]c2cc([C]=O)ccc12 + [H] (hydrogen atom)", "enthalpy_of_homolysis_kcal_per_mol": 91.2}
{"bond": "C-S", "radicals_formed": "C[S](=O)=O + O=Cc1ccc2[c]c[nH]c2c1", "enthalpy_of_homolysis_kcal_per_mol": 91.5}
{"bond": "N-H", "radicals_formed": "CS(=O)(=O)C1=C[N]c2cc(C=O)ccc21 + [H] (hydrogen atom)", "enthalpy_of_homolysis_kcal_per_mol": 97.9}
{"bond": "C-C", "radicals_formed": "CS(=O)(=O)c1c[nH]c2c[c]ccc12 + [CH]=O (formyl radical)", "enthalpy_of_homolysis_kcal_per_mol": 100.2}
{"bond": "C-H", "radicals_formed": "[CH2]S(=O)(=O)c1c[nH]c2cc(C=O)ccc12 + [H] (hydrogen atom)", "enthalpy_of_homolysis_kcal_per_mol": 104.0}
{"bond": "C-H", "radicals_formed": "CS(=O)(=O)c1c[nH]c2cc(C=O)[c]cc12 + [H] (hydrogen atom)", "enthalpy_of_homolysis_kcal_per_mol": 113.9}
{"bond": "C-H", "radicals_formed": "CS(=O)(=O)c1c[nH]c2cc(C=O)c[c]c12 + [H] (hydrogen atom)", "enthalpy_of_homolysis_kcal_per_mol": 114.9}
{"bond": "C-H", "radicals_formed": "CS(=O)(=O)c1c[nH]c2[c]c(C=O)ccc12 + [H] (hydrogen atom)", "enthalpy_of_homolysis_kcal_per_mol": 114.9}
{"bond": "C-H", "radicals_formed": "CS(=O)(=O)c1[c][nH]c2cc(C=O)ccc12 + [H] (hydrogen atom)", "enthalpy_of_homolysis_kcal_per_mol": 121.5}

CS(=O)(=O)c1c[nH]c2cc(N)ccc12

{"bond": "C-S", "radicals_formed": "[CH3] (methyl radical) + Nc1ccc2c([S](=O)=O)c[nH]c2c1", "enthalpy_of_homolysis_kcal_per_mol": 72.1}
{"bond": "N-H", "radicals_formed": "CS(=O)(=O)c1c[nH]c2cc([NH])ccc12 + [H] (hydrogen atom)", "enthalpy_of_homolysis_kcal_per_mol": 89.2}
{"bond": "N-H", "radicals_formed": "CS(=O)(=O)C1=C[N]c2cc(N)ccc21 + [H] (hydrogen atom)", "enthalpy_of_homolysis_kcal_per_mol": 89.8}
{"bond": "C-S", "radicals_formed": "C[S](=O)=O + Nc1ccc2[c]c[nH]c2c1", "enthalpy_of_homolysis_kcal_per_mol": 92.7}
{"bond": "C-H", "radicals_formed": "[CH2]S(=O)(=O)c1c[nH]c2cc(N)ccc12 + [H] (hydrogen atom)", "enthalpy_of_homolysis_kcal_per_mol": 103.9}
{"bond": "C-N", "radicals_formed": "CS(=O)(=O)c1c[nH]c2c[c]ccc12 + [NH2] (amino radical)", "enthalpy_of_homolysis_kcal_per_mol": 104.0}
{"bond": "C-H", "radicals_formed": "CS(=O)(=O)c1c[nH]c2cc(N)[c]cc12 + [H] (hydrogen atom)", "enthalpy_of_homolysis_kcal_per_mol": 113.7}
{"bond": "C-H", "radicals_formed": "CS(=O)(=O)c1c[nH]c2cc(N)c[c]c12 + [H] (hydrogen atom)", "enthalpy_of_homolysis_kcal_per_mol": 114.4}
{"bond": "C-H", "radicals_formed": "CS(=O)(=O)c1c[nH]c2[c]c(N)ccc12 + [H] (hydrogen atom)", "enthalpy_of_homolysis_kcal_per_mol": 114.6}
{"bond": "C-H", "radicals_formed": "CS(=O)(=O)c1[c][nH]c2cc(N)ccc12 + [H] (hydrogen atom)", "enthalpy_of_homolysis_kcal_per_mol": 121.5}

CS(=O)(=O)c1c[nH]c2cc(O)ccc12

{"bond": "C-S", "radicals_formed": "[CH3] (methyl radical) + O=[S](=O)c1c[nH]c2cc(O)ccc12", "enthalpy_of_homolysis_kcal_per_mol": 72.2}
{"bond": "O-H", "radicals_formed": "CS(=O)(=O)c1c[nH]c2cc([O])ccc12 + [H] (hydrogen atom)", "enthalpy_of_homolysis_kcal_per_mol": 85.0}
{"bond": "C-S", "radicals_formed": "C[S](=O)=O + Oc1ccc2[c]c[nH]c2c1", "enthalpy_of_homolysis_kcal_per_mol": 92.4}
{"bond": "N-H", "radicals_formed": "CS(=O)(=O)C1=C[N]c2cc(O)ccc21 + [H] (hydrogen atom)", "enthalpy_of_homolysis_kcal_per_mol": 93.2}
{"bond": "C-H", "radicals_formed": "[CH2]S(=O)(=O)c1c[nH]c2cc(O)ccc12 + [H] (hydrogen atom)", "enthalpy_of_homolysis_kcal_per_mol": 103.9}
{"bond": "C-O", "radicals_formed": "CS(=O)(=O)c1c[nH]c2c[c]ccc12 + [OH] (hydroxyl radical)", "enthalpy_of_homolysis_kcal_per_mol": 111.4}
{"bond": "C-H", "radicals_formed": "CS(=O)(=O)c1c[nH]c2cc(O)[c]cc12 + [H] (hydrogen atom)", "enthalpy_of_homolysis_kcal_per_mol": 113.7}
{"bond": "C-H", "radicals_formed": "CS(=O)(=O)c1c[nH]c2cc(O)c[c]c12 + [H] (hydrogen atom)", "enthalpy_of_homolysis_kcal_per_mol": 114.7}
{"bond": "C-H", "radicals_formed": "CS(=O)(=O)c1c[nH]c2[c]c(O)ccc12 + [H] (hydrogen atom)", "enthalpy_of_homolysis_kcal_per_mol": 115.2}
{"bond": "C-H", "radicals_formed": "CS(=O)(=O)c1[c][nH]c2cc(O)ccc12 + [H] (hydrogen atom)", "enthalpy_of_homolysis_kcal_per_mol": 121.6}